Computed enthalpies of isomers (gas phase, 298.15 K, ±0.4 kcal/mol)

**C9H14BrNO7S2**

isomer	relative enthalpy (kcal/mol)
CO[C@]1(Br)CO[C@H]2S[C@@]([N+](=O)[O-])(S(C)(=O)=O)C[C@H]2CO1	0.3
CO[C@]1(Br)CO[C@H]2S[C@@]([N+](=O)[O-])(S(C)(=O)=O)C[C@@H]2CO1	3.2
CO[C@]1(Br)CO[C@H]2S[C@]([N+](=O)[O-])(S(C)(=O)=O)C[C@H]2CO1	0.0
CO[C@]1(Br)CO[C@H]2S[C@]([N+](=O)[O-])(S(C)(=O)=O)C[C@@H]2CO1	2.9

**C7H12BNO3**

isomer	relative enthalpy (kcal/mol)
CC(=O)N[C@H]1CCC=C1B(O)O	1.5
CC(=O)N[C@H]1C[C@H]1/C=C\B(O)O	23.2
CC(=O)NC1=CCC[C@H]1B(O)O	0.0
CC(=O)N/C(=C\B(O)O)C1CC1	20.6